**Conformers (computed, isolated molecules, atoms numbered as in the SMILES, hydrogens last, ±0.4 kJ/mol)**

CC(C)c1cccc2ccc(Br)cc12

conformer,shape,energy above the lowest (kJ/mol)
1,C1-C2-C4-C5 -101°,0.0
2,C1-C2-C4-C5 115°,8.1

CC(C)c1cccc2ccc(C#N)cc12

conformer,shape,energy above the lowest (kJ/mol)
1,C1-C2-C4-C5 -23°,0.0
2,C1-C2-C4-C5 -115°,8.1

CC(C)c1cccc2ccc(C(C)(C)C)cc12

conformer,shape,energy above the lowest (kJ/mol)
1,C1-C2-C4-C5 22°; C10-C11-C12-C13 -61°,0.0
2,C1-C2-C4-C5 -22°; C10-C11-C12-C13 3°,3.4
3,C1-C2-C4-C5 -116°; C10-C11-C12-C13 -60°,7.5
4,C1-C2-C4-C5 -115°; C10-C11-C12-C13 -1°,10.9

CC(C)c1cccc2ccc(C=O)cc12

conformer,shape,energy above the lowest (kJ/mol)
1,C1-C2-C4-C5 -23°; C10-C11-C12-O13 0°,0.0
2,C1-C2-C4-C5 -115°; C10-C11-C12-O13 0°,8.1

CC(C)c1cccc2ccc(O)cc12

conformer,shape,energy above the lowest (kJ/mol)
1,C1-C2-C4-C5 23°; C10-C11-O12-H27 180°,0.0
2,C1-C2-C4-C5 -115°; C10-C11-O12-H27 -180°,8.7

CCc1ccc2cccc(Br)c2c1

conformer,shape,energy above the lowest (kJ/mol)
1,C1-C2-C3-C4 -72°,0.0
2,C1-C2-C3-C4 -180°,1.4
3,C1-C2-C3-C4 0°,6.2